Conformers, calculated (gas phase, atoms numbered as in the SMILES, hydrogens last, ±0.004 eV)

CC[C@@H]1NC(=O)[C@H]1C1CCC1

conformer: shape, energy above the lowest (eV)
1: C1-C2-C3-N4 173°; C5-C7-C8-C9 43°, 0.000
2: C1-C2-C3-N4 -68°; C5-C7-C8-C9 -64°, 0.004
3: C1-C2-C3-N4 175°; C5-C7-C8-C9 -180°, 0.025
4: C1-C2-C3-N4 174°; C5-C7-C8-C9 51°, 0.026

CCCO/C(=C/c1ncns1)c1nc(S)sc1O

1: C1-C2-C3-O4 64°; C2-C3-O4-C5 -175°; C3-O4-C5-C6 -5°; C5-C6-C7-N8 25°; O4-C5-C12-N13 -43°; hydrogen bond O18-H···N8 1.67 Å, 0.000
2: C1-C2-C3-O4 63°; C2-C3-O4-C5 -174°; C3-O4-C5-C6 -6°; C5-C6-C7-N8 25°; O4-C5-C12-N13 -43°; hydrogen bond O18-H···N8 1.66 Å, 0.015
3: C1-C2-C3-O4 -65°; C2-C3-O4-C5 177°; C3-O4-C5-C6 142°; C5-C6-C7-N8 27°; O4-C5-C12-N13 -41°; hydrogen bond O18-H···N8 1.67 Å, 0.034
4: C1-C2-C3-O4 -178°; C2-C3-O4-C5 -165°; C3-O4-C5-C6 152°; C5-C6-C7-N8 28°; O4-C5-C12-N13 -44°; hydrogen bond O18-H···N8 1.67 Å, 0.038
5: C1-C2-C3-O4 58°; C2-C3-O4-C5 81°; C3-O4-C5-C6 0°; C5-C6-C7-N8 27°; O4-C5-C12-N13 -43°; hydrogen bond O18-H···N8 1.67 Å, 0.074